Geometry (computed, isolated molecules, Å, at the energy minimum)

9
C3H2BrN3
H -1.2480 1.5791 1.6176
Br 1.2861 -1.4243 -2.2710
N -0.1579 -0.1591 1.3216
C 0.4423 -0.8677 0.3878
N -0.1652 0.6949 -1.3084
N -0.7772 1.4174 -0.3604
C -0.7444 0.9666 0.8844
C 0.4286 -0.4181 -0.9388
H 0.9356 -1.7887 0.6672
SMILES: Brc1cncnn1

35
C13H12F3N3O3S
H -0.4908 -4.0834 0.6652
H 1.6759 1.4855 -2.3644
O 1.7682 1.1236 2.0242
O 2.5465 -1.1761 -0.6619
C 2.7150 0.0889 -1.0515
C 0.2242 -0.2531 1.2853
H -3.5579 2.3761 -0.3868
S 0.8721 -3.2387 -1.0293
N -3.4818 -1.7445 -0.2197
F 3.0623 2.7253 -0.2961
C -1.0481 -0.7281 0.7647
H 0.0015 -0.6772 -2.6610
C -0.0837 -3.0813 0.5334
H -2.9218 3.3424 0.9464
H -4.2214 0.1595 -0.0871
O 3.8269 0.6388 -0.4957
C 4.0564 1.9515 -0.7284
C -1.1986 -2.0879 0.4411
F 4.2268 2.2117 -2.0209
H -2.5518 -3.5796 -0.2972
C -2.1640 0.1250 0.5649
H -1.2257 1.8166 1.1597
C 1.7583 0.5165 -1.9098
H -4.0778 2.0493 1.2727
N -2.1059 1.4557 0.8311
N 0.4671 0.9836 1.5297
H 1.8596 2.0740 2.1265
C -3.3479 -0.4571 0.0734
H 1.0182 -0.9675 1.4732
C 0.8944 -0.6138 -2.0645
H 0.6058 -2.8979 1.3518
C 1.3948 -1.6199 -1.3006
F 5.1548 2.2747 -0.0808
C -3.2274 2.3424 0.6536
C -2.4240 -2.5351 -0.0411
SMILES: CNc1cncc(CSc2ccc(OC(F)(F)F)o2)c1/C=N/O

12
C3H5FO2S
C -0.0525 -1.1072 -1.2195
O -0.3258 0.2998 -1.2188
C -0.3237 0.7316 0.0902
O -0.1700 -1.5402 0.1019
C 0.2783 -0.4345 0.8638
S 0.5620 2.3023 0.1505
F -1.6182 0.9245 0.5157
H -0.1076 -0.5131 1.8740
H 1.3682 -0.3619 0.8600
H 0.2146 2.5671 1.4150
H 0.9625 -1.2500 -1.6007
H -0.7877 -1.6185 -1.8322
SMILES: F[C@@]1(S)COCO1

22
C7H9F3O2S
H -2.0443 0.6061 -0.3689
H 0.2271 -3.1250 3.1555
H 1.2073 2.0169 -0.2579
C 1.5636 1.6141 0.6870
S 2.0192 -0.1062 0.4716
H 0.7984 1.6799 1.4587
C -0.1908 -0.0327 -1.1587
F -2.0338 2.6005 -2.1762
C -1.8398 1.2972 -2.4292
F -3.0140 0.8071 -2.8480
C -0.5177 -1.4882 2.1376
H 0.4797 -0.0407 -2.0079
H -1.3238 -1.3035 2.8311
H 2.4648 2.1317 1.0049
O -0.5641 -0.5645 1.1283
F -0.9846 1.2137 -3.4486
H 1.1845 -2.6714 1.6424
C 0.3134 -0.7310 0.0514
C -1.3659 0.5847 -1.2091
H 0.4872 -1.7880 -0.1696
C 0.3522 -2.4807 2.3006
O 2.7814 -0.2201 -0.7952
SMILES: C=CO[C@@H](/C=C/C(F)(F)F)[S@](C)=O

22
C7H9F3O2S
C -0.4933 0.2176 -1.3420
O 1.2699 -0.6978 -0.1228
H 0.6703 1.2542 0.1696
C -1.2208 -1.7598 0.9888
H 4.0924 -1.3173 1.5092
H -1.7576 -1.8424 0.0452
O -0.0802 -0.0086 2.5858
H -1.8476 0.9013 -2.7821
C -1.3511 1.1060 -1.8442
C 0.2616 0.2702 -0.0576
S -0.9127 -0.0309 1.3616
F -1.5405 3.4017 -2.1633
F -1.0283 2.7573 -0.1744
C -1.7286 2.4287 -1.2633
H -1.8380 -2.1306 1.8028
C 2.2978 -0.5668 0.7824
C 3.2942 -1.4427 0.7971
F -3.0232 2.4527 -0.9278
H 2.2158 0.2692 1.4619
H -0.3275 -0.6950 -1.9007
H -0.2702 -2.2860 0.9559
H 3.3175 -2.2809 0.1176
SMILES: C=CO[C@@H](/C=C\C(F)(F)F)[S@@](C)=O

22
C7H9F3O2S
H -1.4012 -2.9510 -2.3239
F -1.0316 2.6125 -2.4205
H -0.8619 -1.1975 -2.0913
C -0.9165 -2.2063 -1.7141
C -0.4255 -2.5836 -0.5361
H -1.8583 2.1333 -0.0383
C 0.4697 -0.4716 -0.0065
F 0.2891 3.4642 -0.9548
C -0.2032 2.3119 -1.4028
C 1.0413 -0.1093 2.6524
H -1.4241 0.0164 0.9210
C -0.9739 1.5915 -0.3439
H 1.7883 0.0964 3.4146
H 0.2410 0.6248 2.7112
H 0.8882 -0.4217 -1.0098
C -0.7213 0.3961 0.1891
H 0.6699 -1.1270 2.7478
F 0.8024 1.6066 -1.9236
O 2.0237 1.5335 0.8450
H -0.5032 -3.5951 -0.1676
S 1.8790 0.0813 1.0748
O 0.2280 -1.8052 0.3773
SMILES: C=CO[C@@H](/C=C\C(F)(F)F)[S@](C)=O